Electron affinities of radicals, calculated (isolated molecules, 298.15 K, ±0.03 eV)

{"radical": "COc1coc([NH])c1", "anion": "COc1coc([NH-])c1", "electron_affinity_ev": 1.287}
{"radical": "[CH2]C(=O)NCNC(=O)OCCc1ccccc1", "anion": "[CH2-]C(=O)NCNC(=O)OCCc1ccccc1", "electron_affinity_ev": 1.983}
{"radical": "CS(=O)(=O)C1[C](c2ccccc2)C(=O)NC1=O", "anion": "CS(=O)(=O)C1C(=O)NC(=O)[C-]1c1ccccc1", "electron_affinity_ev": 2.770}
{"radical": "[CH2]S(=O)(=O)C1C(=O)NC(=O)C1c1ccccc1", "anion": "[CH2-]S(=O)(=O)C1C(=O)NC(=O)C1c1ccccc1", "electron_affinity_ev": 2.876}
{"radical": "[O]c1ncccc1F", "anion": "[O-]c1ncccc1F", "electron_affinity_ev": 2.878}
{"radical": "CC(=O)NC[N]C(=O)OCCc1ccccc1", "anion": "CC(=O)NC[N-]C(=O)OCCc1ccccc1", "electron_affinity_ev": 3.309}
{"radical": "CC(=O)[N]CNC(=O)OCCc1ccccc1", "anion": "CC(=O)[N-]CNC(=O)OCCc1ccccc1", "electron_affinity_ev": 3.311}
{"radical": "CS(=O)(=O)[C]1C(=O)NC(=O)C1c1ccccc1", "anion": "CS(=O)(=O)[C-]1C(=O)NC(=O)C1c1ccccc1", "electron_affinity_ev": 3.488}
{"radical": "CS(=O)(=O)C1C(=O)[N]C(=O)C1c1ccccc1", "anion": "CS(=O)(=O)C1C(=O)[N-]C(=O)C1c1ccccc1", "electron_affinity_ev": 4.737}